Conformers, computed (gas phase, atoms numbered as in the SMILES, hydrogens last, machine-learned potential, ±0.4 kJ/mol)

**CN(C)[C@H]1CCC[C@@H](Cl)C1**

| conformer | shape | ΔE (kJ/mol) |
| --- | --- | --- |
| 1 | C1-N2-C4-C5 -72°; N2 on C4 equatorial; Cl9 on C8 equatorial | 0.0 |
| 2 | C1-N2-C4-C5 -178°; N2 on C4 equatorial; Cl9 on C8 equatorial | 1.3 |
| 3 | C1-N2-C4-C5 -170° | 25.7 |
| 4 | C1-N2-C4-C5 50° | 26.3 |

**CC[C@H]1CO[C@H](ON=O)C1**

| conformer | shape | ΔE (kJ/mol) |
| --- | --- | --- |
| 1 | C1-C2-C3-C4 178°; O5-C6-O7-N8 87°; C6-O7-N8-O9 -176° | 0.0 |
| 2 | C1-C2-C3-C4 62°; O5-C6-O7-N8 87°; C6-O7-N8-O9 -176° | 0.1 |
| 3 | C1-C2-C3-C4 72°; O5-C6-O7-N8 83°; C6-O7-N8-O9 -174° | 2.7 |
| 4 | C1-C2-C3-C4 -67°; O5-C6-O7-N8 87°; C6-O7-N8-O9 -176° | 6.0 |

**CC[C@H]1CO[C@@H](ON=O)C1**

| conformer | shape | ΔE (kJ/mol) |
| --- | --- | --- |
| 1 | C1-C2-C3-C4 180°; O5-C6-O7-N8 -84°; C6-O7-N8-O9 175° | 0.0 |
| 2 | C1-C2-C3-C4 63°; O5-C6-O7-N8 -84°; C6-O7-N8-O9 174° | 0.2 |
| 3 | C1-C2-C3-C4 73°; O5-C6-O7-N8 -87°; C6-O7-N8-O9 175° | 2.7 |
| 4 | C1-C2-C3-C4 180°; O5-C6-O7-N8 -88°; C6-O7-N8-O9 176° | 2.8 |

**O=C1NC[C@H]1c1ccncc1**

| conformer | shape | ΔE (kJ/mol) |
| --- | --- | --- |
| 1 | C4-C5-C6-C7 -43° | 0.0 |
| 2 | C4-C5-C6-C7 52° | 0.9 |

**CC(=O)C[C@H]1C=C(CC#N)C1**

| conformer | shape | ΔE (kJ/mol) |
| --- | --- | --- |
| 1 | C1-C2-C4-C5 -179°; C2-C4-C5-C6 -170°; C6-C7-C8-C9 1° | 0.0 |
| 2 | C1-C2-C4-C5 -175°; C2-C4-C5-C6 69°; C6-C7-C8-C9 126° | 1.3 |
| 3 | C1-C2-C4-C5 172°; C2-C4-C5-C6 -170°; C6-C7-C8-C9 122° | 2.3 |
| 4 | C1-C2-C4-C5 -176°; C2-C4-C5-C6 69°; C6-C7-C8-C9 -124° | 2.8 |
| 5 | C1-C2-C4-C5 173°; C2-C4-C5-C6 -171°; C6-C7-C8-C9 -123° | 4.3 |

**Cc1cccc2ccc(CO)cc12**

| conformer | shape | ΔE (kJ/mol) |
| --- | --- | --- |
| 1 | C8-C9-C10-O11 -58°; C9-C10-O11-H24 -54° | 0.0 |
| 2 | C8-C9-C10-O11 -179°; C9-C10-O11-H24 178° | 3.8 |
| 3 | C8-C9-C10-O11 -51°; C9-C10-O11-H24 171° | 5.4 |